Bond dissociation enthalpy by substituent, calculated (isolated molecules, 298.15 K, machine-learned potential, ±2 kJ/mol):

substituent: molecule; product; bond dissociation enthalpy (kJ/mol)
vinyl: C=CCNS(=O)(=O)COC; [CH2]C=C + COCS([NH])(=O)=O; 316.4
cyano: COCS(=O)(=O)NCC#N; COCS([NH])(=O)=O + [CH2]C#N; 329.2
mercapto: COCS(=O)(=O)NCS; COCS([NH])(=O)=O + [CH2]S; 347.2
methylthio: COCS(=O)(=O)NCSC; COCS([NH])(=O)=O + [CH2]SC; 347.6
carboxy: COCS(=O)(=O)NCC(=O)O; COCS([NH])(=O)=O + [CH2]C(=O)O; 355.6
acetyl: COCS(=O)(=O)NCC(C)=O; COCS([NH])(=O)=O + [CH2]C(C)=O; 360.9
amino: COCS(=O)(=O)NCN; COCS([NH])(=O)=O + [CH2]N; 363.9
chloro: COCS(=O)(=O)NCCl; COCS([NH])(=O)=O + [CH2]Cl; 366.9
cyclopropyl: COCS(=O)(=O)NCC1CC1; COCS([NH])(=O)=O + [CH2]C1CC1; 367.0
carbamoyl: COCS(=O)(=O)NCC(N)=O; COCS([NH])(=O)=O + [CH2]C(N)=O; 367.8
acetamido: COCS(=O)(=O)NCNC(C)=O; COCS([NH])(=O)=O + [CH2]NC(C)=O; 370.0
ethyl: CCCNS(=O)(=O)COC; [CH2]CC + COCS([NH])(=O)=O; 379.5
isopropyl: COCS(=O)(=O)NCC(C)C; COCS([NH])(=O)=O + [CH2]C(C)C; 381.8
nitro: COCS(=O)(=O)NC[N+](=O)[O-]; COCS([NH])(=O)=O + [CH2][N+](=O)[O-]; 383.1
methoxy: COCNS(=O)(=O)COC; [CH2]OC + COCS([NH])(=O)=O; 384.4
methylsulfonyl: COCS(=O)(=O)NCS(C)(=O)=O; COCS([NH])(=O)=O + [CH2]S(C)(=O)=O; 385.4
aminomethyl: COCS(=O)(=O)NCCN; COCS([NH])(=O)=O + [CH2]CN; 386.2
hydroxy: COCS(=O)(=O)NCO; COCS([NH])(=O)=O + [CH2]O; 389.0
hydroxymethyl: COCS(=O)(=O)NCCO; COCS([NH])(=O)=O + [CH2]CO; 389.2
acetoxy: COCS(=O)(=O)NCOC(C)=O; COCS([NH])(=O)=O + [CH2]OC(C)=O; 393.8